**Acidities, calculated (gas phase, 298.15 K, machine-learned potential, ±0.6 kcal/mol)**

**C=C(C=CP(C)C)c1ccc(N)cc1**

ion formed: atom; deprotonation enthalpy (kcal/mol)
C=C(C=CP(C)C)c1ccc([NH-])cc1: N; 359.8

**C=C(C=CS(C)=O)c1ccc(C)cc1**

C=C(C=CS([CH2-])=O)c1ccc(C)cc1: C; 370.7

**C=C(C=CS)CC#N**

C=C(C=C[S-])CC#N: S; 330.2
C=C(C=CS)[CH-]C#N: C; 352.1